Conformers (computed, isolated molecules, atoms numbered as in the SMILES, hydrogens last, machine-learned potential, ±0.004 eV):

O=S(=O)(Nc1ccccc1NO)[C@@H]1C[C@H]1C(F)(F)F:

| conformer | shape | relative energy (eV) |
| --- | --- | --- |
| 1 | O1-S2-N4-C5 161°; S2-N4-C5-C6 103°; C9-C10-N11-O12 -9°; C10-N11-O12-H26 123°; O1-S2-C13-C14 -93°; hydrogen bond N11-H···O3 2.16 Å | 0.000 |
| 2 | O1-S2-N4-C5 171°; S2-N4-C5-C6 -98°; C9-C10-N11-O12 18°; C10-N11-O12-H26 -124°; O1-S2-C13-C14 165°; hydrogen bond N11-H···O3 2.05 Å | 0.000 |
| 3 | O1-S2-N4-C5 -61°; S2-N4-C5-C6 48°; C9-C10-N11-O12 -28°; C10-N11-O12-H26 -106°; O1-S2-C13-C14 -96° | 0.024 |
| 4 | O1-S2-N4-C5 -59°; S2-N4-C5-C6 48°; C9-C10-N11-O12 -31°; C10-N11-O12-H26 -106°; O1-S2-C13-C14 -94° | 0.024 |
| 5 | O1-S2-N4-C5 171°; S2-N4-C5-C6 54°; C9-C10-N11-O12 11°; C10-N11-O12-H26 119°; O1-S2-C13-C14 40° | 0.026 |

O=S(=O)(Nc1ccccc1OC(F)(F)F)c1ccccc1:

| conformer | shape | relative energy (eV) |
| --- | --- | --- |
| 1 | O1-S2-N4-C5 172°; S2-N4-C5-C6 69°; C9-C10-O11-C12 -30°; C10-O11-C12-F13 74°; O1-S2-C16-C17 161° | 0.000 |
| 2 | O1-S2-N4-C5 172°; S2-N4-C5-C6 68°; C9-C10-O11-C12 83°; C10-O11-C12-F13 61°; O1-S2-C16-C17 161° | 0.019 |
| 3 | O1-S2-N4-C5 169°; S2-N4-C5-C6 66°; C9-C10-O11-C12 84°; C10-O11-C12-F13 61°; O1-S2-C16-C17 -25° | 0.020 |

O=S(=O)(Nc1ccccn1)[C@@H]1CCC[C@@H](/N=C\C2CCCCC2)C1:

| conformer | shape | relative energy (eV) |
| --- | --- | --- |
| 1 | O1-S2-N4-C5 173°; S2-N4-C5-C6 -48°; O1-S2-C11-C12 -59°; C14-C15-N16-C17 -118°; N16-C17-C18-C19 -160°; S2 on C11 axial; N16 on C15 equatorial; C17 on C18 axial | 0.000 |
| 2 | O1-S2-N4-C5 -178°; S2-N4-C5-C6 164°; O1-S2-C11-C12 66°; C14-C15-N16-C17 -159°; N16-C17-C18-C19 119°; S2 on C11 equatorial; N16 on C15 axial; C17 on C18 axial | 0.043 |
| 3 | O1-S2-N4-C5 34°; S2-N4-C5-C6 -144°; O1-S2-C11-C12 -178°; C14-C15-N16-C17 -127°; N16-C17-C18-C19 162°; S2 on C11 equatorial; N16 on C15 axial; C17 on C18 axial | 0.075 |
| 4 | O1-S2-N4-C5 169°; S2-N4-C5-C6 42°; O1-S2-C11-C12 69°; C14-C15-N16-C17 -85°; N16-C17-C18-C19 120° | 0.166 |
| 5 | O1-S2-N4-C5 -173°; S2-N4-C5-C6 40°; O1-S2-C11-C12 -175°; C14-C15-N16-C17 -94°; N16-C17-C18-C19 142° | 0.216 |